**Bond lengths and angles, calculated (gas phase, atoms numbered as in the SMILES, hydrogens last)**

**C=CN(C)CNC(C)=O**

bond: length (Å)
C1=C2: 1.340
C2-N3: 1.386
N3-C4: 1.448
N3-C5: 1.441
C5-N6: 1.452
N6-C7: 1.364
C7-C8: 1.508
C7=O9: 1.218

angle: value (degrees)
C1-C2-N3: 126.9
C2-N3-C4: 116.8
C2-N3-C5: 115.5
C4-N3-C5: 115.3
N3-C5-N6: 114.5
C5-N6-C7: 122.0
N6-C7-C8: 115.5
N6-C7-O9: 122.6
C8-C7-O9: 121.9

**CNC#CCOc1ccccn1**

bond: length (Å)
C1-N2: 1.460
N2-C3: 1.348
C3#C4: 1.208
C4-C5: 1.455
C5-O6: 1.436
O6-C7: 1.349
C7:C8: 1.402
C8:C9: 1.378
C9:C10: 1.398
C10:C11: 1.380
C11:N12: 1.343
N12:C7: 1.319

angle: value (degrees)
C1-N2-C3: 116.2
N2-C3-C4: 175.5
C3-C4-C5: 177.9
C4-C5-O6: 112.9
C5-O6-C7: 116.4
O6-C7-C8: 116.2
O6-C7-N12: 119.7
C8-C7-N12: 124.1
C7-C8-C9: 117.7
C8-C9-C10: 119.2
C9-C10-C11: 118.0
C10-C11-N12: 123.8
C11-N12-C7: 117.2

**FC(F)[C@@H]1C[C@@H]2CN[C@@H](Cl)[C@@H](C#C[C@@H]3CC[C@@H](Cl)C3)[C@@H]2C1**

bond: length (Å)
F1-C2: 1.361
C2-F3: 1.366
C2-C4: 1.504
C4-C5: 1.538
C5-C6: 1.529
C6-C7: 1.524
C7-N8: 1.459
N8-C9: 1.435
C9-Cl10: 1.804
C9-C11: 1.536
C11-C12: 1.460
C12#C13: 1.208
C13-C14: 1.459
C14-C15: 1.560
C15-C16: 1.534
C16-C17: 1.519
C17-Cl18: 1.803
C17-C19: 1.518
C11-C20: 1.537
C20-C21: 1.535
C21-C4: 1.552
C20-C6: 1.536
C19-C14: 1.545

angle: value (degrees)
F1-C2-F3: 106.4
F1-C2-C4: 110.2
F3-C2-C4: 111.0
C2-C4-C5: 113.1
C2-C4-C21: 112.6
C5-C4-C21: 106.2
C4-C5-C6: 104.1
C5-C6-C7: 115.6
C5-C6-C20: 103.4
C7-C6-C20: 113.5
C6-C7-N8: 114.8
C7-N8-C9: 114.3
N8-C9-Cl10: 108.8
N8-C9-C11: 113.8

**CN(C)c1cc(C(C)(C)C)on1**

bond: length (Å)
C1-N2: 1.452
N2-C3: 1.450
N2-C4: 1.378
C4:C5: 1.430
C5:C6: 1.355
C6-C7: 1.498
C7-C8: 1.525
C7-C9: 1.531
C7-C10: 1.532
C6:O11: 1.342
O11:N12: 1.405
N12:C4: 1.315

angle: value (degrees)
C1-N2-C3: 114.0
C1-N2-C4: 115.1
C3-N2-C4: 116.0
N2-C4-C5: 127.3
N2-C4-N12: 121.1
C5-C4-N12: 111.6
C4-C5-C6: 103.8
C5-C6-C7: 133.3
C5-C6-O11: 110.1
C7-C6-O11: 116.6
C6-C7-C8: 109.3
C6-C7-C9: 109.1
C6-C7-C10: 109.1
C8-C7-C9: 109.8

**CC(=O)[C@@H]1C[C@H]1/C=C\CC#N**

bond: length (Å)
C1-C2: 1.501
C2=O3: 1.214
C2-C4: 1.491
C4-C5: 1.505
C5-C6: 1.489
C6-C7: 1.473
C7=C8: 1.335
C8-C9: 1.512
C9-C10: 1.466
C10#N11: 1.156
C6-C4: 1.529

angle: value (degrees)
C1-C2-O3: 122.7
C1-C2-C4: 116.7
O3-C2-C4: 120.6
C2-C4-C5: 117.4
C2-C4-C6: 115.1
C5-C4-C6: 58.8
C4-C5-C6: 61.4
C5-C6-C7: 120.6
C5-C6-C4: 59.8
C7-C6-C4: 118.4
C6-C7-C8: 124.2
C7-C8-C9: 123.0
C8-C9-C10: 111.2
C9-C10-N11: 177.9

**CC(=O)Oc1c(O)cccc1N(C)C**

bond: length (Å)
C1-C2: 1.496
C2=O3: 1.193
C2-O4: 1.380
O4-C5: 1.394
C5:C6: 1.386
C6-O7: 1.358
C6:C8: 1.391
C8:C9: 1.385
C9:C10: 1.394
C10:C11: 1.394
C11-N12: 1.413
N12-C13: 1.450
N12-C14: 1.460
C11:C5: 1.398

angle: value (degrees)
C1-C2-O3: 126.9
C1-C2-O4: 109.8
O3-C2-O4: 123.3
C2-O4-C5: 115.2
O4-C5-C6: 117.6
O4-C5-C11: 120.3
C6-C5-C11: 122.1
C5-C6-O7: 121.0
C5-C6-C8: 119.7
O7-C6-C8: 119.3
C6-C8-C9: 118.9
C8-C9-C10: 121.4
C9-C10-C11: 120.3
C10-C11-N12: 124.1